Geometry and vibrations (computed, isolated molecules, Å, at the energy minimum)

O=C1NC(=O)[C@@H](c2ccc(F)cc2)[C@H]1Br, C10H7BrFNO2:

22
O=C1NC(=O)[C@@H](c2ccc(F)cc2)[C@H]1Br
N 2.84 1.30 0.01
C 1.88 -0.78 -0.42
C -0.53 -0.10 0.31
C -2.58 -1.34 0.66
O 1.04 2.44 0.87
Br 1.24 -0.82 -2.25
C -1.22 -1.17 0.88
H -0.72 1.66 -0.91
H -0.68 -1.88 1.49
O 4.26 -0.33 -0.79
H -3.15 1.36 -1.30
C 0.95 0.01 0.52
F -4.56 -0.57 -0.33
C -3.24 -0.42 -0.12
H -3.12 -2.17 1.10
H 1.18 -0.36 1.53
C 1.54 1.42 0.50
C -1.23 0.82 -0.47
H 3.48 2.07 0.00
C -2.59 0.66 -0.69
H 2.05 -1.81 -0.14
C 3.17 0.03 -0.44

Frequencies (harmonic, cm-1): 31, 39, 56, 123, 137, 153, 171, 241, 265, 361, 403, 421, 423, 481, 531, 552, 576, 639, 644, 647, 660, 714, 737, 753, 826, 828, 846, 881, 902, 951, 959, 975, 1036, 1043, 1118, 1182, 1185, 1192, 1217, 1224, 1272, 1288, 1317, 1328, 1346, 1369, 1377, 1451, 1557, 1645, 1662, 1812, 1852, 3017, 3160, 3175, 3206, 3219, 3221, 3624
Zero-point energy: 4.217 eV
Entropy at 298.15 K (vibrations below 60 cm^-1 counted as 60): 475.3 J/(mol K)
Rotational constants (GHz): 0.837, 0.305, 0.257

O=C1NC(=O)[C@@H](c2ccc(F)cc2)[C@@H]1O, C10H8FNO3:

23
O=C1NC(=O)[C@@H](c2ccc(F)cc2)[C@@H]1O
C -0.92 -2.79 -1.65
H 2.33 3.21 0.45
H -2.74 -2.79 -0.52
H 0.91 -0.06 1.74
O 1.15 2.12 -1.62
H -1.04 1.60 0.17
C 0.24 -2.13 -2.00
O -0.77 0.88 2.50
H 0.93 -2.59 -2.70
N 1.65 2.47 0.59
O 1.59 2.49 2.90
C 0.95 1.89 -0.46
C -0.39 -0.31 -0.54
F -1.18 -3.99 -2.19
H -0.43 1.12 3.37
H -2.26 -0.56 0.49
C -1.56 -1.00 -0.21
H 1.40 -0.36 -1.72
C -0.12 1.00 0.16
C -1.84 -2.24 -0.76
C 0.32 0.86 1.62
C 1.26 2.04 1.84
C 0.50 -0.88 -1.44

Frequencies (harmonic, cm-1): 15, 44, 69, 132, 143, 187, 229, 264, 319, 355, 379, 413, 420, 423, 501, 534, 552, 620, 633, 642, 660, 666, 730, 748, 816, 832, 848, 877, 915, 956, 971, 979, 1036, 1070, 1118, 1128, 1184, 1184, 1214, 1229, 1268, 1270, 1311, 1325, 1338, 1358, 1369, 1388, 1422, 1450, 1557, 1643, 1661, 1808, 1851, 3002, 3040, 3187, 3204, 3218, 3220, 3617, 3789
Zero-point energy: 4.608 eV
Entropy at 298.15 K (vibrations below 60 cm^-1 counted as 60): 464.0 J/(mol K)
Rotational constants (GHz): 1.339, 0.338, 0.290

O=C1NC(=O)[C@@H](c2ccc(F)cc2)[C@H]1O, C10H8FNO3:

23
O=C1NC(=O)[C@@H](c2ccc(F)cc2)[C@H]1O
F -0.81 2.94 -3.31
H 2.91 -1.51 1.35
O 1.25 -3.34 0.32
C -1.11 2.65 -1.00
N 1.91 -1.36 1.32
C 1.01 -2.29 0.86
O 1.91 0.78 2.16
H 0.26 0.60 -3.32
H -1.57 3.62 -0.94
O -1.32 -2.11 0.20
H -1.30 2.20 1.08
C -0.66 2.17 -2.22
H -0.74 0.21 2.09
C -0.15 -0.22 1.29
C -0.38 -1.74 1.15
C -0.36 0.58 0.03
H -1.07 -2.99 -0.11
C -0.96 1.84 0.12
C 0.08 0.14 -1.22
C 1.33 -0.15 1.68
H -0.65 -2.13 2.14
H 0.53 -0.84 -1.33
C -0.07 0.93 -2.35

Frequencies (harmonic, cm-1): 28, 52, 71, 134, 154, 178, 222, 258, 346, 362, 394, 410, 421, 425, 508, 525, 556, 620, 639, 640, 675, 696, 734, 773, 807, 825, 840, 849, 910, 930, 958, 972, 1031, 1038, 1119, 1157, 1183, 1208, 1215, 1226, 1249, 1272, 1309, 1329, 1344, 1362, 1365, 1396, 1414, 1455, 1555, 1646, 1660, 1807, 1853, 2992, 3114, 3189, 3192, 3218, 3219, 3618, 3777
Zero-point energy: 4.614 eV
Entropy at 298.15 K (vibrations below 60 cm^-1 counted as 60): 462.1 J/(mol K)
Rotational constants (GHz): 1.137, 0.388, 0.347

O=C1NC(=O)[C@@H](c2ccccc2)[C@H]1CO, C11H11NO3:

26
O=C1NC(=O)[C@@H](c2ccccc2)[C@H]1CO
C -0.06 0.24 -1.55
H -3.38 1.33 0.67
H -0.83 -1.79 1.05
H -0.80 1.03 -1.43
C 1.84 -1.76 -1.89
H 1.10 1.43 0.74
C -1.49 1.34 1.59
C 1.00 -1.77 -0.78
C 0.97 0.85 1.66
C -0.43 0.26 1.71
O 1.23 1.64 2.80
C -2.27 -0.42 0.29
N -2.52 0.84 0.83
H -0.55 -0.18 2.71
H 2.38 -0.73 -3.69
H 0.69 1.05 -3.39
H 0.54 2.31 2.83
C 0.78 0.26 -2.66
H 1.08 -2.57 -0.05
C 1.73 -0.74 -2.83
C -0.83 -0.78 0.64
C 0.04 -0.77 -0.60
H 2.57 -2.54 -2.02
O -1.45 2.45 2.08
O -3.05 -1.06 -0.36
H 1.71 0.05 1.65

Frequencies (harmonic, cm-1): 24, 33, 73, 122, 140, 152, 199, 245, 280, 338, 363, 408, 420, 498, 530, 536, 577, 626, 635, 652, 697, 709, 719, 746, 789, 813, 853, 857, 922, 940, 988, 1004, 1008, 1020, 1039, 1055, 1090, 1104, 1132, 1175, 1195, 1206, 1220, 1228, 1243, 1263, 1305, 1338, 1342, 1366, 1373, 1377, 1394, 1450, 1490, 1518, 1534, 1634, 1653, 1790, 1841, 3030, 3054, 3099, 3107, 3168, 3175, 3190, 3200, 3211, 3618, 3770
Zero-point energy: 5.635 eV
Entropy at 298.15 K (vibrations below 60 cm^-1 counted as 60): 467.4 J/(mol K)
Rotational constants (GHz): 0.900, 0.487, 0.385

O=C1NC(=O)[C@@H](c2ccccc2)[C@@H]1O, C10H9NO3:

23
O=C1NC(=O)[C@@H](c2ccccc2)[C@@H]1O
O 1.18 2.78 -2.81
H 0.91 -3.56 1.44
C -0.10 -0.43 0.60
H -3.06 -1.96 1.22
C 0.51 0.86 0.12
H -2.15 0.23 0.56
C -1.99 -1.84 1.11
O -1.08 2.44 1.13
C 0.70 2.28 -1.83
H 1.41 1.08 0.70
O 2.27 0.46 -1.51
H 0.26 0.20 -1.93
C 0.75 -1.50 0.86
C -1.48 -0.60 0.73
H 1.82 -1.37 0.76
C -1.14 -2.90 1.37
H -1.54 -3.86 1.67
H -0.51 3.80 -1.03
C 0.24 -2.73 1.24
C 0.94 0.85 -1.35
N -0.15 2.87 -0.92
C -0.36 2.11 0.23
H 2.57 0.78 -2.37

Frequencies (harmonic, cm-1): 14, 45, 87, 135, 156, 217, 266, 286, 334, 365, 408, 423, 478, 534, 588, 620, 626, 640, 665, 688, 709, 749, 767, 859, 867, 911, 930, 968, 989, 1008, 1020, 1053, 1070, 1106, 1127, 1174, 1184, 1207, 1215, 1230, 1267, 1311, 1332, 1353, 1367, 1372, 1389, 1422, 1488, 1537, 1633, 1655, 1807, 1850, 3003, 3043, 3178, 3186, 3195, 3204, 3211, 3616, 3790
Zero-point energy: 4.831 eV
Entropy at 298.15 K (vibrations below 60 cm^-1 counted as 60): 446.2 J/(mol K)
Rotational constants (GHz): 1.366, 0.475, 0.386

O=C1NC(=O)[C@@H](c2ccccc2)[C@@H]1OC(F)(F)F, C11H8F3NO3:

26
O=C1NC(=O)[C@@H](c2ccccc2)[C@@H]1OC(F)(F)F
C 0.52 0.77 -1.77
H -1.30 1.84 0.88
F -1.51 -3.16 1.41
C 1.58 -1.92 1.48
C 0.84 0.24 0.68
H 0.10 1.22 -3.82
C -1.78 -1.89 1.67
C 2.35 0.06 0.51
O 3.14 0.83 0.04
F -2.59 -1.82 2.70
H -2.60 2.89 -0.94
O 1.62 -2.95 2.10
O -0.68 -1.17 1.97
C -1.00 1.71 -0.15
F -2.41 -1.40 0.59
H 0.72 0.82 1.61
H -1.90 2.57 -3.30
C 0.13 0.94 -0.44
N 2.67 -1.18 1.05
C -1.34 2.12 -2.50
C 0.35 -1.18 0.98
C -0.21 1.36 -2.79
H 3.62 -1.49 1.17
C -1.73 2.29 -1.18
H 1.41 0.19 -2.00
H 0.00 -1.66 0.07

Frequencies (harmonic, cm-1): 24, 27, 34, 52, 76, 128, 133, 173, 207, 254, 284, 293, 392, 408, 440, 457, 479, 520, 576, 613, 624, 626, 636, 643, 666, 686, 707, 710, 741, 772, 856, 864, 899, 926, 934, 977, 987, 1009, 1020, 1052, 1095, 1105, 1144, 1175, 1178, 1205, 1208, 1217, 1233, 1260, 1283, 1319, 1322, 1343, 1356, 1374, 1382, 1425, 1490, 1537, 1635, 1656, 1819, 1863, 3046, 3077, 3177, 3180, 3191, 3201, 3211, 3616
Zero-point energy: 4.973 eV
Entropy at 298.15 K (vibrations below 60 cm^-1 counted as 60): 516.9 J/(mol K)
Rotational constants (GHz): 0.534, 0.372, 0.245